# Bond dissociation enthalpy by substituent, calculated (gas phase, 298.15 K, ±2 kJ/mol)

substituent: molecule; product; bond dissociation enthalpy (kJ/mol)
tert-butyl: COC(N)C(=O)NCC(C)(C)C; COC(N)[C]=O + CC(C)(C)C[NH]; 416.4
carboxy: COC(N)C(=O)NCC(=O)O; COC(N)[C]=O + [NH]CC(=O)O; 413.0
acetyl: COC(N)C(=O)NCC(C)=O; COC(N)[C]=O + CC(=O)C[NH]; 411.9
benzyl: COC(N)C(=O)NCCc1ccccc1; COC(N)[C]=O + [NH]CCc1ccccc1; 419.7
trifluoromethyl: COC(N)C(=O)NCC(F)(F)F; COC(N)[C]=O + [NH]CC(F)(F)F; 418.3
nitro: COC(N)C(=O)NC[N+](=O)[O-]; COC(N)[C]=O + [NH]C[N+](=O)[O-]; 413.1
bromo: COC(N)C(=O)NCBr; COC(N)[C]=O + [NH]CBr; 414.6
hydroxymethyl: COC(N)C(=O)NCCO; COC(N)[C]=O + [NH]CCO; 417.0